Calculated conformers of COC(=O)/C=C\c1cc2ccc(OC)cc2cn1 (isolated molecules, atoms numbered as in the SMILES, hydrogens last, machine-learned potential, ±0.4 kJ/mol):

| conformer | shape | ΔE (kJ/mol) |
| --- | --- | --- |
| 1 | C1-O2-C3-O4 0°; O2-C3-C5-C6 -179°; C5-C6-C7-C8 -3°; C11-C12-O13-C14 -179° | 0.0 |
| 2 | C1-O2-C3-O4 0°; O2-C3-C5-C6 172°; C5-C6-C7-C8 6°; C11-C12-O13-C14 180° | 0.1 |
| 3 | C1-O2-C3-O4 -8°; O2-C3-C5-C6 -70°; C5-C6-C7-C8 168°; C11-C12-O13-C14 -180° | 5.9 |
| 4 | C1-O2-C3-O4 -3°; O2-C3-C5-C6 -43°; C5-C6-C7-C8 -35°; C11-C12-O13-C14 -179° | 8.1 |